Acidities, computed (gas phase, 298.15 K, ±2 kJ/mol)

O=C(O)COCC1CC1

ion formed,atom,deprotonation enthalpy (kJ/mol)
O=C([O-])COCC1CC1,O,1424
O=C(O)[CH-]OCC1CC1,C,1537

O=C(O)COCCO

ion formed,atom,deprotonation enthalpy (kJ/mol)
O=C([O-])COCCO,O,1408
O=C(O)[CH-]OCCO,C,1521